Reaction thermochemistry, computed (gas phase, 298.15 K, ±0.7 kcal/mol)

reaction: type; reaction enthalpy (kcal/mol)
CC(C)c1cccc(N(C)C)n1 + methane, C = propane, CCC + Cc1cccc(N(C)C)n1: exchange of groups with methane; 4.4
CC(C)c1cccc(N)n1 + chlorine, ClCl = CC(CCl)c1cccc(N)n1 + hydrogen chloride, Cl: chlorination of a saturated carbon; -29.4